Vibrations, calculated (gas phase, harmonic)

N#CC[C@@H](O)/C=C/C(=O)O, C6H7NO3

Frequencies (harmonic, cm-1): 44, 67, 77, 148, 149, 170, 265, 327, 350, 375, 412, 487, 546, 599, 613, 696, 743, 867, 882, 942, 957, 992, 1017, 1054, 1146, 1174, 1229, 1243, 1282, 1299, 1322, 1372, 1402, 1446, 1468, 1721, 1800, 2296, 3005, 3070, 3126, 3172, 3232, 3775, 3818
Zero-point energy: 3.483 eV
Entropy at 298.15 K (vibrations below 60 cm^-1 counted as 60): 423.5 J/(mol K)
Rotational constants (GHz): 4.521, 0.501, 0.467

N#Cc1ccc(C(=O)/C=C/[C@@H](O)C2CC2)cc1, C14H13NO2

Frequencies (harmonic, cm-1): 17, 34, 46, 76, 83, 90, 141, 143, 206, 216, 232, 247, 289, 319, 327, 390, 402, 408, 466, 505, 547, 548, 570, 634, 651, 686, 750, 774, 786, 833, 841, 858, 868, 878, 905, 922, 953, 984, 996, 1005, 1016, 1038, 1051, 1058, 1083, 1127, 1140, 1151, 1170, 1198, 1202, 1213, 1220, 1228, 1258, 1306, 1317, 1321, 1331, 1360, 1404, 1433, 1437, 1474, 1517, 1542, 1607, 1656, 1684, 1728, 2281, 2964, 3140, 3150, 3171, 3173, 3203, 3204, 3216, 3218, 3228, 3232, 3245, 3836
Zero-point energy: 6.457 eV
Entropy at 298.15 K (vibrations below 60 cm^-1 counted as 60): 535.7 J/(mol K)
Rotational constants (GHz): 1.617, 0.154, 0.143

N#Cc1ccc([C@@H](O)/C=C/C(=O)CF)cc1, C12H10FNO2

Frequencies (harmonic, cm-1): 18, 21, 37, 62, 93, 109, 126, 145, 186, 232, 246, 264, 299, 321, 350, 406, 482, 503, 514, 549, 556, 568, 595, 644, 675, 736, 749, 820, 854, 858, 893, 910, 969, 980, 995, 1020, 1026, 1040, 1095, 1121, 1138, 1184, 1196, 1216, 1222, 1232, 1268, 1286, 1314, 1327, 1347, 1370, 1390, 1412, 1443, 1482, 1544, 1615, 1658, 1682, 1752, 2282, 2995, 3072, 3131, 3170, 3181, 3195, 3210, 3212, 3234, 3841
Zero-point energy: 5.311 eV
Entropy at 298.15 K (vibrations below 60 cm^-1 counted as 60): 524.2 J/(mol K)
Rotational constants (GHz): 1.136, 0.202, 0.195

N#Cc1ccc([C@@H](O)/C=C\C(=O)F)cc1, C11H8FNO2

Frequencies (harmonic, cm-1): 24, 41, 70, 77, 129, 138, 166, 214, 237, 292, 326, 333, 362, 408, 423, 489, 518, 551, 570, 591, 650, 672, 720, 749, 770, 826, 852, 863, 875, 895, 984, 999, 1012, 1040, 1047, 1081, 1130, 1155, 1196, 1216, 1218, 1222, 1281, 1299, 1328, 1370, 1382, 1445, 1450, 1544, 1613, 1658, 1695, 1853, 2281, 3088, 3170, 3195, 3200, 3210, 3214, 3220, 3834
Zero-point energy: 4.554 eV
Entropy at 298.15 K (vibrations below 60 cm^-1 counted as 60): 487.7 J/(mol K)
Rotational constants (GHz): 1.103, 0.308, 0.264